# Geometry and vibrations, computed (isolated molecules, Å, at the energy minimum)

## C#CO/N=C(/Oc1nnon1)c1nc2nnoc2nc1C(F)(F)F, C9HF3N8O4

25
C9HF3N8O4
C 3.9639 -3.0136 -0.0170
C 2.9961 -2.3200 -0.1621
O 1.9951 -1.4861 -0.3276
N 0.7603 -2.1899 -0.2988
C -0.1858 -1.3413 -0.3415
O -1.4249 -1.9138 -0.4738
C -2.4298 -1.3699 0.2111
N -3.7133 -1.7858 -0.0378
N -4.4511 -1.1342 0.7412
O -3.6561 -0.2875 1.4998
N -2.3544 -0.4664 1.1382
C -0.0810 0.1363 -0.4645
N -0.6421 0.6024 -1.5828
C -0.5107 1.9002 -1.7406
N -0.9616 2.7004 -2.7851
N -0.6315 3.8708 -2.5904
O 0.1360 3.9735 -1.2778
C 0.1508 2.7331 -0.8428
N 0.6814 2.3013 0.2868
C 0.5501 0.9908 0.4697
C 1.1162 0.5317 1.8085
F 0.7168 -0.6960 2.1292
F 2.4447 0.5447 1.7787
F 0.7157 1.3523 2.7701
H 4.8150 -3.6330 0.1093

Harmonic vibrations (cm^-1): 22, 28, 41, 46, 52, 62, 83, 109, 143, 151, 169, 190, 244, 248, 298, 310, 316, 341, 348, 373, 394, 395, 419, 450, 498, 528, 550, 564, 576, 596, 641, 644, 656, 664, 689, 700, 736, 749, 751, 775, 782, 802, 836, 855, 930, 952, 958, 1039, 1050, 1104, 1112, 1197, 1214, 1222, 1239, 1282, 1320, 1344, 1393, 1419, 1480, 1490, 1510, 1612, 1620, 1627, 1701, 2232, 3477
Zero-point energy: 77.7 kcal/mol
Entropy at 298.15 K (vibrations below 60 cm^-1 counted as 60): 605.7 J/(mol K)
Rotational constants (GHz): 0.260, 0.245, 0.176

## C#CO/N=C(\c1nnno1)C(F)F, C5H2F2N4O2

15
C5H2F2N4O2
C 0.2705 -2.3502 -3.3042
C 0.2470 -1.5291 -2.4307
O 0.2544 -0.5659 -1.5334
N -0.1782 -1.0529 -0.2949
C -0.1900 -0.1470 0.6102
C 0.1785 1.2645 0.4976
N 0.1200 2.1105 1.4822
N 0.5508 3.2906 0.9246
N 0.8409 3.1605 -0.2833
O 0.6089 1.8060 -0.6335
C -0.6554 -0.6738 1.9481
F -1.7530 -0.0041 2.3519
F 0.3094 -0.4971 2.8729
H 0.2840 -3.0790 -4.0742
H -0.8879 -1.7329 1.8668

Harmonic vibrations (cm^-1): 14, 55, 77, 94, 138, 147, 226, 231, 298, 344, 392, 401, 484, 560, 573, 622, 632, 663, 689, 697, 781, 789, 928, 978, 1033, 1064, 1098, 1137, 1158, 1226, 1390, 1394, 1417, 1439, 1528, 1680, 2232, 3130, 3476
Zero-point energy: 50.3 kcal/mol
Entropy at 298.15 K (vibrations below 60 cm^-1 counted as 60): 452.0 J/(mol K)
Rotational constants (GHz): 1.022, 0.641, 0.424

## C#CO/N=C/[C@@]1(Cl)S[C@@H](NN)O[C@H](OC)[C@@]1(C(=O)OC)N(C)C, C12H19ClN4O5S

42
C12H19ClN4O5S
C 4.3893 2.9332 -3.8020
C 3.2649 2.8178 -3.3948
O 2.0299 2.7797 -2.9659
N 1.7226 1.4707 -2.4499
C 0.5315 1.4911 -2.0108
C -0.0480 0.2343 -1.4304
Cl -1.6003 0.0391 -2.3406
S 1.0579 -1.1463 -1.8243
C 0.0814 -2.4068 -0.9753
N 0.7710 -3.6378 -1.1302
N -0.0210 -4.7036 -0.6100
O -0.0325 -2.1034 0.4145
C -0.8104 -0.9802 0.7243
O -2.1305 -1.1190 0.3111
C -2.7993 -2.1760 0.9829
C -0.2729 0.3487 0.1260
C -1.3113 1.4265 0.4740
O -1.7130 2.2907 -0.2580
O -1.6239 1.3527 1.7764
C -2.5271 2.3722 2.2237
N 1.0184 0.7261 0.7103
C 1.4717 0.0366 1.9085
C 1.2454 2.1573 0.8691
H 5.3789 3.0249 -4.1694
H -0.1038 2.3680 -2.0561
H -0.9096 -2.4881 -1.4169
H 1.6714 -3.5744 -0.6667
H 0.2682 -5.5504 -1.0770
H 0.1333 -4.8126 0.3856
H -0.7683 -0.9082 1.8117
H -3.8358 -2.1358 0.6643
H -2.3696 -3.1420 0.7182
H -2.7427 -2.0358 2.0660
H -3.4711 2.2924 1.6916
H -2.0991 3.3562 2.0503
H -2.6647 2.1926 3.2836
H 2.4962 0.3561 2.0921
H 1.4768 -1.0378 1.7610
H 0.8778 0.2875 2.7984
H 0.9040 2.7178 0.0048
H 2.3166 2.3228 0.9689
H 0.7473 2.5632 1.7609

Harmonic vibrations (cm^-1): 24, 49, 58, 70, 72, 77, 88, 99, 115, 122, 124, 150, 162, 166, 172, 187, 201, 211, 219, 235, 244, 248, 259, 267, 282, 302, 315, 324, 337, 362, 365, 380, 390, 400, 417, 428, 436, 483, 496, 522, 526, 579, 610, 646, 687, 711, 758, 778, 798, 803, 833, 841, 911, 918, 946, 974, 979, 1007, 1029, 1060, 1078, 1081, 1093, 1108, 1121, 1123, 1139, 1163, 1180, 1184, 1190, 1196, 1220, 1232, 1251, 1276, 1278, 1289, 1316, 1325, 1327, 1366, 1402, 1418, 1447, 1475, 1479, 1481, 1493, 1496, 1499, 1507, 1511, 1514, 1520, 1522, 1530, 1670, 1674, 1796, 2221, 2962, 2965, 3013, 3065, 3077, 3090, 3093, 3094, 3114, 3149, 3156, 3159, 3162, 3175, 3180, 3473, 3480, 3485, 3593
Zero-point energy: 204.3 kcal/mol
Entropy at 298.15 K (vibrations below 60 cm^-1 counted as 60): 711.0 J/(mol K)
Rotational constants (GHz): 0.286, 0.205, 0.156

## C#CO/N=C/[C@@]1(Cl)S[C@H](NN)O[C@@H](OC)[C@@]1(C(=O)OC)N(C)C, C12H19ClN4O5S

42
C12H19ClN4O5S
C 0.8759 5.0945 -3.6365
C 0.5667 3.9445 -3.4778
O 0.1783 2.7002 -3.3664
N 0.7617 2.1037 -2.1951
C 0.2756 0.9395 -2.0581
C 0.7615 0.0863 -0.9201
Cl 1.5814 -1.3191 -1.7564
S 1.9874 0.9928 0.0380
C 2.2946 -0.2567 1.3367
N 3.6104 -0.7787 1.1674
N 3.9674 -1.7581 2.1380
O 1.3437 -1.3066 1.3289
C -0.0058 -0.8979 1.3447
O -0.2444 0.1017 2.2796
C -0.1803 -0.3894 3.6099
C -0.4637 -0.4247 -0.0699
C -1.0208 -1.6886 -0.7776
O -1.0371 -2.7897 -0.2953
O -1.4951 -1.4073 -1.9928
C -1.9290 -2.5570 -2.7327
N -1.5327 0.5688 -0.1108
C -1.2919 1.9183 0.4056
C -2.7974 0.0782 0.4197
H 1.1567 6.1066 -3.7773
H -0.4558 0.5165 -2.7336
H 2.2450 0.2729 2.2895
H 3.6992 -1.1964 0.2501
H 4.3169 -1.2727 2.9523
H 3.1558 -2.3053 2.4041
H -0.5535 -1.8029 1.6050
H 0.8176 -0.7609 3.8482
H -0.4246 0.4421 4.2632
H -0.9024 -1.1964 3.7550
H -2.2797 -2.1729 -3.6833
H -2.7284 -3.0666 -2.2017
H -1.0955 -3.2406 -2.8733
H -1.4146 1.9776 1.4882
H -0.2986 2.2709 0.1587
H -2.0171 2.5773 -0.0727
H -3.0959 -0.8521 -0.0600
H -3.5623 0.8221 0.2030
H -2.7691 -0.0737 1.5057

Harmonic vibrations (cm^-1): 25, 37, 53, 67, 82, 88, 102, 109, 116, 124, 144, 149, 154, 168, 171, 184, 200, 206, 210, 220, 232, 243, 250, 255, 265, 310, 315, 320, 335, 354, 366, 373, 395, 402, 410, 425, 434, 459, 527, 529, 542, 578, 614, 647, 683, 704, 732, 761, 778, 809, 836, 855, 913, 931, 936, 951, 974, 985, 1041, 1060, 1078, 1082, 1099, 1108, 1116, 1130, 1155, 1164, 1180, 1184, 1188, 1194, 1206, 1220, 1235, 1253, 1289, 1292, 1320, 1327, 1336, 1376, 1406, 1416, 1451, 1477, 1478, 1483, 1490, 1496, 1499, 1501, 1505, 1513, 1515, 1520, 1532, 1674, 1681, 1792, 2221, 2986, 3018, 3031, 3059, 3065, 3084, 3085, 3088, 3091, 3126, 3150, 3152, 3183, 3186, 3200, 3467, 3479, 3537, 3580
Zero-point energy: 204.3 kcal/mol
Entropy at 298.15 K (vibrations below 60 cm^-1 counted as 60): 709.1 J/(mol K)
Rotational constants (GHz): 0.277, 0.199, 0.170

## C#CO/N=C\[C@@]1(Cl)S[C@@H](NN)O[C@@H](OC)[C@@]1(C(=O)OC)N(C)C, C12H19ClN4O5S

42
C12H19ClN4O5S
C -5.7709 -0.5196 -2.8987
C -4.6990 -0.3936 -2.3710
O -3.5752 -0.2214 -1.7251
N -2.4767 -0.7072 -2.5097
C -1.3696 -0.5652 -1.8953
C -1.0827 -0.0083 -0.5201
Cl -1.7580 1.6795 -0.3851
S -1.9659 -1.0631 0.6608
C -1.1692 -0.4544 2.1726
N -1.6404 -1.2837 3.2289
N -1.1586 -0.9050 4.5134
O 0.2325 -0.5202 2.0686
C 0.7915 0.4346 1.1822
O 2.1560 0.3965 1.3523
C 2.5975 1.1816 2.4488
C 0.4901 0.1157 -0.3028
C 0.9265 1.3729 -1.0899
O 1.4582 2.3335 -0.6032
O 0.6213 1.2648 -2.3857
C 0.9072 2.4363 -3.1622
N 1.1844 -1.0429 -0.8595
C 2.5635 -0.8206 -1.2979
C 1.1465 -2.2804 -0.0791
H -6.7139 -0.6349 -3.3682
H -0.5147 -0.9422 -2.4369
H -1.4829 0.5792 2.3493
H -1.3570 -2.2411 3.0670
H -0.2214 -0.5236 4.4367
H -1.7736 -0.1886 4.8728
H 0.3841 1.4242 1.4256
H 2.1481 0.8381 3.3815
H 2.3542 2.2318 2.2795
H 3.6746 1.0621 2.5041
H 1.9753 2.6378 -3.1574
H 0.5597 2.2105 -4.1631
H 0.3762 3.2900 -2.7496
H 2.8541 -1.6827 -1.8970
H 2.6434 0.0576 -1.9320
H 3.2591 -0.7192 -0.4625
H 1.5196 -3.0762 -0.7232
H 0.1328 -2.5238 0.2157
H 1.7735 -2.2289 0.8156

Harmonic vibrations (cm^-1): 26, 45, 55, 64, 68, 82, 84, 106, 115, 125, 136, 145, 162, 164, 170, 191, 194, 202, 214, 219, 226, 242, 268, 270, 274, 290, 300, 342, 363, 371, 374, 382, 403, 406, 421, 427, 448, 506, 527, 531, 536, 566, 617, 639, 660, 700, 752, 775, 787, 801, 838, 845, 883, 925, 938, 953, 977, 1009, 1048, 1060, 1070, 1077, 1084, 1112, 1121, 1123, 1158, 1164, 1183, 1185, 1190, 1199, 1207, 1220, 1242, 1256, 1276, 1301, 1305, 1319, 1324, 1363, 1406, 1411, 1449, 1476, 1478, 1485, 1495, 1498, 1504, 1505, 1507, 1513, 1515, 1521, 1530, 1674, 1677, 1797, 2221, 3000, 3015, 3026, 3030, 3030, 3065, 3090, 3097, 3098, 3146, 3150, 3156, 3171, 3186, 3218, 3463, 3480, 3535, 3580
Zero-point energy: 204.3 kcal/mol
Entropy at 298.15 K (vibrations below 60 cm^-1 counted as 60): 711.1 J/(mol K)
Rotational constants (GHz): 0.290, 0.218, 0.157

## C#CO/N=C/[C@@H]1C[C@@H]2CCC[C@]2(OCc2nnno2)C1, C13H16N4O3

36
C13H16N4O3
C -1.1033 -4.2051 -4.8353
C -0.6643 -3.1072 -4.6210
O -0.1643 -1.9099 -4.4659
N -0.2653 -1.5033 -3.0815
C 0.2470 -0.3449 -2.9669
C 0.3004 0.3065 -1.6291
C 1.7329 0.5495 -1.1347
C 1.5548 0.8979 0.3485
C 2.6244 0.3090 1.2742
C 2.0386 -1.0395 1.6957
C 0.5678 -0.7031 1.9397
C 0.2147 0.2317 0.7765
O -0.6620 1.3001 1.1593
C -1.8971 0.8848 1.6860
C -2.5595 2.0866 2.2576
N -3.7162 2.5691 1.9301
N -3.8666 3.6587 2.7641
N -2.8846 3.8112 3.5177
O -1.9627 2.7685 3.2221
C -0.2966 -0.4907 -0.4754
H -1.4939 -5.1718 -5.0245
H 0.6604 0.1626 -3.8354
H -0.2085 1.2731 -1.7024
H 2.2588 1.3252 -1.6897
H 2.3007 -0.3797 -1.2378
H 1.4539 1.9754 0.4686
H 2.7456 0.9405 2.1554
H 3.5964 0.2259 0.7889
H 2.1284 -1.7618 0.8808
H 2.5257 -1.4697 2.5688
H -0.0740 -1.5821 1.9964
H 0.4789 -0.1452 2.8754
H -1.7659 0.1454 2.4816
H -2.5651 0.4711 0.9288
H -1.3812 -0.5716 -0.5148
H 0.1020 -1.5069 -0.5020

Harmonic vibrations (cm^-1): 13, 24, 33, 52, 61, 77, 86, 139, 149, 169, 181, 214, 240, 261, 301, 321, 339, 384, 401, 406, 410, 487, 491, 525, 570, 578, 588, 629, 642, 672, 683, 693, 712, 771, 820, 846, 859, 877, 896, 902, 931, 939, 961, 969, 983, 999, 1010, 1025, 1046, 1050, 1067, 1072, 1085, 1098, 1113, 1148, 1155, 1170, 1175, 1218, 1239, 1252, 1265, 1272, 1289, 1301, 1310, 1328, 1338, 1349, 1358, 1360, 1372, 1384, 1407, 1416, 1436, 1482, 1489, 1496, 1505, 1514, 1515, 1609, 1683, 2220, 3023, 3027, 3034, 3036, 3042, 3051, 3058, 3083, 3086, 3097, 3100, 3106, 3112, 3119, 3125, 3480
Zero-point energy: 179.4 kcal/mol
Entropy at 298.15 K (vibrations below 60 cm^-1 counted as 60): 584.3 J/(mol K)
Rotational constants (GHz): 0.519, 0.155, 0.132